A relaxed molecule: computed positions (Å); atoms in the order of the SMILES, hydrogens last

Nc1ccc([C@@](N)(O)CC=O)cc1

25
Nc1ccc([C@@](N)(O)CC=O)cc1
N 0.625 -3.777 -1.985
C 0.474 -2.537 -1.358
C 0.263 -2.457 0.020
C 0.179 -1.223 0.649
C 0.306 -0.039 -0.075
C 0.164 1.300 0.619
N 0.819 1.242 1.909
O 0.711 2.282 -0.256
C -1.322 1.601 0.846
C -1.611 2.943 1.453
O -0.781 3.801 1.659
C 0.514 -0.120 -1.450
C 0.601 -1.353 -2.084
H 0.403 -3.771 -2.966
H 0.165 -4.537 -1.512
H 0.175 -3.366 0.601
H 0.024 -1.175 1.718
H 1.788 0.983 1.774
H 0.801 2.156 2.343
H 0.594 3.128 0.191
H -1.771 0.836 1.483
H -1.852 1.560 -0.110
H -2.668 3.133 1.706
H 0.620 0.788 -2.023
H 0.776 -1.398 -3.151

Double bond: C10=O11
Aromatic bonds: C2:C3, C2:C13, C3:C4, C4:C5, C5:C12, C12:C13

Angles: N1–C2–C3 121°, N1–C2–C13 121°, C3–C2–C13 119°, C2–C3–C4 120°, C3–C4–C5 121°, C4–C5–C6 120°, C4–C5–C12 118°, C6–C5–C12 121°, C5–C6–N7 109°, C5–C6–O8 107°, C5–C6–C9 109°, N7–C6–O8 114°, N7–C6–C9 108°, O8–C6–C9 109°, C6–C9–C10 115°, C9–C10–O11 125°, C5–C12–C13 121°, C2–C13–C12 121°